Calculated bond dissociation enthalpy by substituent (isolated molecules, 298.15 K, from a machine-learned potential, ±0.02 eV)

{"substituent": "formyl", "molecule": "NC(=O)CSSCC=O", "product": "NC(=O)C[S] + O=CC[S]", "bond_dissociation_enthalpy_ev": 2.925}
{"substituent": "amino", "molecule": "NCSSCC(N)=O", "product": "NC[S] + NC(=O)C[S]", "bond_dissociation_enthalpy_ev": 2.863}
{"substituent": "silyl", "molecule": "NC(=O)CSSC[SiH3]", "product": "NC(=O)C[S] + [SiH3]C[S]", "bond_dissociation_enthalpy_ev": 2.735}
{"substituent": "H", "molecule": "CSSCC(N)=O", "product": "C[S] + NC(=O)C[S]", "bond_dissociation_enthalpy_ev": 2.794}
{"substituent": "fluoro", "molecule": "NC(=O)CSSCF", "product": "NC(=O)C[S] + FC[S]", "bond_dissociation_enthalpy_ev": 2.799}
{"substituent": "methoxymethyl", "molecule": "COCCSSCC(N)=O", "product": "COCC[S] + NC(=O)C[S]", "bond_dissociation_enthalpy_ev": 2.848}

{"substituent": "4-nitrophenyl", "molecule": "NCC(=O)NCc1ccc([N+](=O)[O-])cc1", "product": "[NH2] + [CH2]C(=O)NCc1ccc([N+](=O)[O-])cc1", "bond_dissociation_enthalpy_ev": 3.672}
{"substituent": "bromo", "molecule": "NCC(=O)NCBr", "product": "[NH2] + [CH2]C(=O)NCBr", "bond_dissociation_enthalpy_ev": 3.658}
{"substituent": "methyl", "molecule": "CCNC(=O)CN", "product": "[CH2]C(=O)NCC + [NH2]", "bond_dissociation_enthalpy_ev": 3.654}
{"substituent": "aminomethyl", "molecule": "NCCNC(=O)CN", "product": "[CH2]C(=O)NCCN + [NH2]", "bond_dissociation_enthalpy_ev": 3.620}
{"substituent": "4-methoxyphenyl", "molecule": "COc1ccc(CNC(=O)CN)cc1", "product": "[CH2]C(=O)NCc1ccc(OC)cc1 + [NH2]", "bond_dissociation_enthalpy_ev": 3.654}
{"substituent": "phenoxy", "molecule": "NCC(=O)NCOc1ccccc1", "product": "[NH2] + [CH2]C(=O)NCOc1ccccc1", "bond_dissociation_enthalpy_ev": 3.676}
{"substituent": "4-chlorophenyl", "molecule": "NCC(=O)NCc1ccc(Cl)cc1", "product": "[NH2] + [CH2]C(=O)NCc1ccc(Cl)cc1", "bond_dissociation_enthalpy_ev": 3.662}
{"substituent": "4-methylphenyl", "molecule": "Cc1ccc(CNC(=O)CN)cc1", "product": "[CH2]C(=O)NCc1ccc(C)cc1 + [NH2]", "bond_dissociation_enthalpy_ev": 3.654}
{"substituent": "nitro", "molecule": "NCC(=O)NC[N+](=O)[O-]", "product": "[NH2] + [CH2]C(=O)NC[N+](=O)[O-]", "bond_dissociation_enthalpy_ev": 3.679}
{"substituent": "2-thienyl", "molecule": "NCC(=O)NCc1cccs1", "product": "[NH2] + [CH2]C(=O)NCc1cccs1", "bond_dissociation_enthalpy_ev": 3.654}
{"substituent": "ethyl", "molecule": "CCCNC(=O)CN", "product": "[CH2]C(=O)NCCC + [NH2]", "bond_dissociation_enthalpy_ev": 3.652}
{"substituent": "tert-butyl", "molecule": "CC(C)(C)CNC(=O)CN", "product": "[CH2]C(=O)NCC(C)(C)C + [NH2]", "bond_dissociation_enthalpy_ev": 3.661}
{"substituent": "trifluoromethyl", "molecule": "NCC(=O)NCC(F)(F)F", "product": "[NH2] + [CH2]C(=O)NCC(F)(F)F", "bond_dissociation_enthalpy_ev": 3.679}
{"substituent": "cyano", "molecule": "N#CCNC(=O)CN", "product": "[CH2]C(=O)NCC#N + [NH2]", "bond_dissociation_enthalpy_ev": 3.685}
{"substituent": "chloro", "molecule": "NCC(=O)NCCl", "product": "[NH2] + [CH2]C(=O)NCCl", "bond_dissociation_enthalpy_ev": 3.733}
{"substituent": "methoxycarbonyl", "molecule": "COC(=O)CNC(=O)CN", "product": "[CH2]C(=O)NCC(=O)OC + [NH2]", "bond_dissociation_enthalpy_ev": 3.674}
{"substituent": "2-furyl", "molecule": "NCC(=O)NCc1ccco1", "product": "[NH2] + [CH2]C(=O)NCc1ccco1", "bond_dissociation_enthalpy_ev": 3.651}
{"substituent": "trifluoromethoxy", "molecule": "NCC(=O)NCOC(F)(F)F", "product": "[NH2] + [CH2]C(=O)NCOC(F)(F)F", "bond_dissociation_enthalpy_ev": 3.663}
{"substituent": "allyl", "molecule": "C=CCCNC(=O)CN", "product": "[CH2]C(=O)NCCC=C + [NH2]", "bond_dissociation_enthalpy_ev": 3.652}
{"substituent": "dihydroxyboryl", "molecule": "NCC(=O)NCB(O)O", "product": "[NH2] + [CH2]C(=O)NCB(O)O", "bond_dissociation_enthalpy_ev": 3.672}
{"substituent": "cyanomethyl", "molecule": "N#CCCNC(=O)CN", "product": "[CH2]C(=O)NCCC#N + [NH2]", "bond_dissociation_enthalpy_ev": 3.665}
{"substituent": "propynyl", "molecule": "CC#CCNC(=O)CN", "product": "[CH2]C(=O)NCC#CC + [NH2]", "bond_dissociation_enthalpy_ev": 3.644}
{"substituent": "ethynyl", "molecule": "C#CCNC(=O)CN", "product": "C#CCNC([CH2])=O + [NH2]", "bond_dissociation_enthalpy_ev": 3.644}
{"substituent": "formyl", "molecule": "NCC(=O)NCC=O", "product": "[NH2] + [CH2]C(=O)NCC=O", "bond_dissociation_enthalpy_ev": 3.623}
{"substituent": "carboxy", "molecule": "NCC(=O)NCC(=O)O", "product": "[NH2] + [CH2]C(=O)NCC(=O)O", "bond_dissociation_enthalpy_ev": 3.642}
{"substituent": "4-fluorophenyl", "molecule": "NCC(=O)NCc1ccc(F)cc1", "product": "[NH2] + [CH2]C(=O)NCc1ccc(F)cc1", "bond_dissociation_enthalpy_ev": 3.662}
{"substituent": "isopropyl", "molecule": "CC(C)CNC(=O)CN", "product": "[CH2]C(=O)NCC(C)C + [NH2]", "bond_dissociation_enthalpy_ev": 3.656}
{"substituent": "2-oxopropyl", "molecule": "CC(=O)CCNC(=O)CN", "product": "[CH2]C(=O)NCCC(C)=O + [NH2]", "bond_dissociation_enthalpy_ev": 3.620}
{"substituent": "methoxy", "molecule": "COCNC(=O)CN", "product": "[CH2]C(=O)NCOC + [NH2]", "bond_dissociation_enthalpy_ev": 3.649}
{"substituent": "acetoxy", "molecule": "CC(=O)OCNC(=O)CN", "product": "[CH2]C(=O)NCOC(C)=O + [NH2]", "bond_dissociation_enthalpy_ev": 3.625}
{"substituent": "H", "molecule": "CNC(=O)CN", "product": "[CH2]C(=O)NC + [NH2]", "bond_dissociation_enthalpy_ev": 3.652}
{"substituent": "dimethylphosphino", "molecule": "CP(C)CNC(=O)CN", "product": "[CH2]C(=O)NCP(C)C + [NH2]", "bond_dissociation_enthalpy_ev": 3.676}
{"substituent": "4-(trifluoromethyl)phenyl", "molecule": "NCC(=O)NCc1ccc(C(F)(F)F)cc1", "product": "[NH2] + [CH2]C(=O)NCc1ccc(C(F)(F)F)cc1", "bond_dissociation_enthalpy_ev": 3.664}
{"substituent": "methylsulfinyl", "molecule": "CS(=O)CNC(=O)CN", "product": "[CH2]C(=O)NCS(C)=O + [NH2]", "bond_dissociation_enthalpy_ev": 3.632}
{"substituent": "acetamido", "molecule": "CC(=O)NCNC(=O)CN", "product": "[CH2]C(=O)NCNC(C)=O + [NH2]", "bond_dissociation_enthalpy_ev": 3.619}
{"substituent": "methylsulfonyl", "molecule": "CS(=O)(=O)CNC(=O)CN", "product": "[CH2]C(=O)NCS(C)(=O)=O + [NH2]", "bond_dissociation_enthalpy_ev": 3.658}
{"substituent": "fluoromethyl", "molecule": "NCC(=O)NCCF", "product": "[NH2] + [CH2]C(=O)NCCF", "bond_dissociation_enthalpy_ev": 3.649}
{"substituent": "silyl", "molecule": "NCC(=O)NC[SiH3]", "product": "[NH2] + [CH2]C(=O)NC[SiH3]", "bond_dissociation_enthalpy_ev": 3.660}
{"substituent": "amino", "molecule": "NCNC(=O)CN", "product": "[CH2]C(=O)NCN + [NH2]", "bond_dissociation_enthalpy_ev": 3.648}
{"substituent": "mercapto", "molecule": "NCC(=O)NCS", "product": "[NH2] + [CH2]C(=O)NCS", "bond_dissociation_enthalpy_ev": 3.647}

{"substituent": "silyl", "molecule": "[SiH3]C1CCCCC1 (silylcyclohexane)", "product": "[SiH3]C1C[CH]CCC1 + [H]", "bond_dissociation_enthalpy_ev": 4.297}
{"substituent": "aminomethyl", "molecule": "NCC1CCCCC1 (aminomethylcyclohexane)", "product": "NCC1C[CH]CCC1 + [H]", "bond_dissociation_enthalpy_ev": 4.291}
{"substituent": "bromo", "molecule": "BrC1CCCCC1 (bromocyclohexane)", "product": "BrC1C[CH]CCC1 + [H]", "bond_dissociation_enthalpy_ev": 4.297}
{"substituent": "H", "molecule": "C1CCCCC1 (cyclohexane)", "product": "[CH]1CCCCC1 + [H]", "bond_dissociation_enthalpy_ev": 4.292}
{"substituent": "4-nitrophenyl", "molecule": "O=[N+]([O-])c1ccc(C2CCCCC2)cc1 ((4-nitrophenyl)cyclohexane)", "product": "O=[N+]([O-])c1ccc(C2C[CH]CCC2)cc1 + [H]", "bond_dissociation_enthalpy_ev": 4.295}
{"substituent": "chloromethyl", "molecule": "ClCC1CCCCC1 (chloromethylcyclohexane)", "product": "ClCC1C[CH]CCC1 + [H]", "bond_dissociation_enthalpy_ev": 4.296}
{"substituent": "tert-butyl", "molecule": "CC(C)(C)C1CCCCC1 (tert-butylcyclohexane)", "product": "CC(C)(C)C1C[CH]CCC1 + [H]", "bond_dissociation_enthalpy_ev": 4.288}
{"substituent": "acetoxy", "molecule": "CC(=O)OC1CCCCC1 (acetoxycyclohexane)", "product": "CC(=O)OC1C[CH]CCC1 + [H]", "bond_dissociation_enthalpy_ev": 4.298}
{"substituent": "2-furyl", "molecule": "c1coc(C2CCCCC2)c1 ((2-furyl)cyclohexane)", "product": "[CH]1CCCC(c2ccco2)C1 + [H]", "bond_dissociation_enthalpy_ev": 4.291}
{"substituent": "propargyl", "molecule": "C#CCC1CCCCC1 (propargylcyclohexane)", "product": "C#CCC1C[CH]CCC1 + [H]", "bond_dissociation_enthalpy_ev": 4.292}
{"substituent": "ethynyl", "molecule": "C#CC1CCCCC1 (ethynylcyclohexane)", "product": "C#CC1C[CH]CCC1 + [H]", "bond_dissociation_enthalpy_ev": 4.294}
{"substituent": "allyl", "molecule": "C=CCC1CCCCC1 (allylcyclohexane)", "product": "C=CCC1C[CH]CCC1 + [H]", "bond_dissociation_enthalpy_ev": 4.217}
{"substituent": "4-(trifluoromethyl)phenyl", "molecule": "FC(F)(F)c1ccc(C2CCCCC2)cc1 ((4-(trifluoromethyl)phenyl)cyclohexane)", "product": "FC(F)(F)c1ccc(C2C[CH]CCC2)cc1 + [H]", "bond_dissociation_enthalpy_ev": 4.294}
{"substituent": "propynyl", "molecule": "CC#CC1CCCCC1 (propynylcyclohexane)", "product": "CC#CC1C[CH]CCC1 + [H]", "bond_dissociation_enthalpy_ev": 4.280}
{"substituent": "phenoxy", "molecule": "c1ccc(OC2CCCCC2)cc1 (phenoxycyclohexane)", "product": "[CH]1CCCC(Oc2ccccc2)C1 + [H]", "bond_dissociation_enthalpy_ev": 4.280}
{"substituent": "cyano", "molecule": "N#CC1CCCCC1 (cyanocyclohexane)", "product": "N#CC1C[CH]CCC1 + [H]", "bond_dissociation_enthalpy_ev": 4.304}
{"substituent": "benzyl", "molecule": "c1ccc(CC2CCCCC2)cc1 (benzylcyclohexane)", "product": "[CH]1CCCC(Cc2ccccc2)C1 + [H]", "bond_dissociation_enthalpy_ev": 4.290}
{"substituent": "fluoromethyl", "molecule": "FCC1CCCCC1 (fluoromethylcyclohexane)", "product": "FCC1C[CH]CCC1 + [H]", "bond_dissociation_enthalpy_ev": 4.295}
{"substituent": "cyclopropyl", "molecule": "C1CCC(C2CC2)CC1 (cyclopropylcyclohexane)", "product": "[CH]1CCCC(C2CC2)C1 + [H]", "bond_dissociation_enthalpy_ev": 4.289}
{"substituent": "amino", "molecule": "NC1CCCCC1 (aminocyclohexane)", "product": "NC1C[CH]CCC1 + [H]", "bond_dissociation_enthalpy_ev": 4.291}
{"substituent": "difluoromethyl", "molecule": "FC(F)C1CCCCC1 (difluoromethylcyclohexane)", "product": "FC(F)C1C[CH]CCC1 + [H]", "bond_dissociation_enthalpy_ev": 4.287}
{"substituent": "2-hydroxyethyl", "molecule": "OCCC1CCCCC1 ((2-hydroxyethyl)cyclohexane)", "product": "OCCC1C[CH]CCC1 + [H]", "bond_dissociation_enthalpy_ev": 4.290}
{"substituent": "trifluoromethyl", "molecule": "FC(F)(F)C1CCCCC1 (trifluoromethylcyclohexane)", "product": "FC(F)(F)C1C[CH]CCC1 + [H]", "bond_dissociation_enthalpy_ev": 4.304}
{"substituent": "4-cyanophenyl", "molecule": "N#Cc1ccc(C2CCCCC2)cc1 ((4-cyanophenyl)cyclohexane)", "product": "N#Cc1ccc(C2C[CH]CCC2)cc1 + [H]", "bond_dissociation_enthalpy_ev": 4.294}
{"substituent": "4-pyridyl", "molecule": "c1cc(C2CCCCC2)ccn1 ((4-pyridyl)cyclohexane)", "product": "[CH]1CCCC(c2ccncc2)C1 + [H]", "bond_dissociation_enthalpy_ev": 4.293}
{"substituent": "2-oxopropyl", "molecule": "CC(=O)CC1CCCCC1 ((2-oxopropyl)cyclohexane)", "product": "CC(=O)CC1C[CH]CCC1 + [H]", "bond_dissociation_enthalpy_ev": 4.294}
{"substituent": "4-aminophenyl", "molecule": "Nc1ccc(C2CCCCC2)cc1 ((4-aminophenyl)cyclohexane)", "product": "Nc1ccc(C2C[CH]CCC2)cc1 + [H]", "bond_dissociation_enthalpy_ev": 4.288}
{"substituent": "acetamido", "molecule": "CC(=O)NC1CCCCC1 (acetamidocyclohexane)", "product": "CC(=O)NC1C[CH]CCC1 + [H]", "bond_dissociation_enthalpy_ev": 4.299}
{"substituent": "hydroxymethyl", "molecule": "OCC1CCCCC1 (hydroxymethylcyclohexane)", "product": "OCC1C[CH]CCC1 + [H]", "bond_dissociation_enthalpy_ev": 4.292}
{"substituent": "nitro", "molecule": "O=[N+]([O-])C1CCCCC1 (nitrocyclohexane)", "product": "O=[N+]([O-])C1C[CH]CCC1 + [H]", "bond_dissociation_enthalpy_ev": 4.302}
{"substituent": "4-chlorophenyl", "molecule": "Clc1ccc(C2CCCCC2)cc1 ((4-chlorophenyl)cyclohexane)", "product": "Clc1ccc(C2C[CH]CCC2)cc1 + [H]", "bond_dissociation_enthalpy_ev": 4.293}
{"substituent": "dihydroxyboryl", "molecule": "OB(O)C1CCCCC1 (dihydroxyborylcyclohexane)", "product": "OB(O)C1C[CH]CCC1 + [H]", "bond_dissociation_enthalpy_ev": 4.297}
{"substituent": "4-methylphenyl", "molecule": "Cc1ccc(C2CCCCC2)cc1 ((4-methylphenyl)cyclohexane)", "product": "Cc1ccc(C2C[CH]CCC2)cc1 + [H]", "bond_dissociation_enthalpy_ev": 4.290}
{"substituent": "oxiranyl", "molecule": "C1CCC(C2CO2)CC1 (oxiranylcyclohexane)", "product": "[CH]1CCCC(C2CO2)C1 + [H]", "bond_dissociation_enthalpy_ev": 4.296}
{"substituent": "methylsulfonyl", "molecule": "CS(=O)(=O)C1CCCCC1 (methylsulfonylcyclohexane)", "product": "CS(=O)(=O)C1C[CH]CCC1 + [H]", "bond_dissociation_enthalpy_ev": 4.301}
{"substituent": "methoxycarbonyl", "molecule": "COC(=O)C1CCCCC1 (methoxycarbonylcyclohexane)", "product": "COC(=O)C1C[CH]CCC1 + [H]", "bond_dissociation_enthalpy_ev": 4.295}
{"substituent": "vinyl", "molecule": "C=CC1CCCCC1 (vinylcyclohexane)", "product": "C=CC1C[CH]CCC1 + [H]", "bond_dissociation_enthalpy_ev": 4.290}
{"substituent": "dimethylamino", "molecule": "CN(C)C1CCCCC1 (dimethylaminocyclohexane)", "product": "CN(C)C1C[CH]CCC1 + [H]", "bond_dissociation_enthalpy_ev": 4.289}
{"substituent": "ethyl", "molecule": "CCC1CCCCC1 (ethylcyclohexane)", "product": "CCC1C[CH]CCC1 + [H]", "bond_dissociation_enthalpy_ev": 4.287}
{"substituent": "4-methoxyphenyl", "molecule": "COc1ccc(C2CCCCC2)cc1 ((4-methoxyphenyl)cyclohexane)", "product": "COc1ccc(C2C[CH]CCC2)cc1 + [H]", "bond_dissociation_enthalpy_ev": 4.290}